# Conformers, computed (gas phase, atoms numbered as in the SMILES, hydrogens last, ±0.1 kcal/mol)

## CN(c1cc[nH]n1)c1cncc(N[C@@H]2NC[C@H]3CCC[C@H]32)n1

conformer: shape | energy above the lowest (kcal/mol)
- 1: C1-N2-C3-C4 136°; C1-N2-C8-C9 169°; C11-C12-N13-C14 -22°; C12-N13-C14-N15 -71° | 0.00
- 2: C1-N2-C3-C4 157°; C1-N2-C8-C9 -7°; C11-C12-N13-C14 -168°; C12-N13-C14-N15 -172° | 0.31
- 3: C1-N2-C3-C4 23°; C1-N2-C8-C9 -178°; C11-C12-N13-C14 166°; C12-N13-C14-N15 -166° | 0.71
- 4: C1-N2-C3-C4 138°; C1-N2-C8-C9 168°; C11-C12-N13-C14 -28°; C12-N13-C14-N15 72° | 1.44
- 5: C1-N2-C3-C4 16°; C1-N2-C8-C9 178°; C11-C12-N13-C14 18°; C12-N13-C14-N15 -179° | 1.66

## CC(=O)c1sc([N+](=O)[O-])cc1/C=C\c1nnsn1

- 1: C1-C2-C4-S5 -1°; S5-C6-N7-O8 -1°; C10-C11-C12-C13 -49°; C12-C13-C14-N15 175° | 0.00
- 2: C1-C2-C4-S5 -1°; S5-C6-N7-O8 -179°; C10-C11-C12-C13 48°; C12-C13-C14-N15 16° | 0.06
- 3: C1-C2-C4-S5 180°; S5-C6-N7-O8 1°; C10-C11-C12-C13 -58°; C12-C13-C14-N15 175° | 1.01
- 4: C1-C2-C4-S5 26°; S5-C6-N7-O8 179°; C10-C11-C12-C13 -127°; C12-C13-C14-N15 -1° | 1.03
- 5: C1-C2-C4-S5 -176°; S5-C6-N7-O8 -180°; C10-C11-C12-C13 54°; C12-C13-C14-N15 18° | 1.25